**Bond strengths (calculated, gas phase, 298.15 K, some bonds left out, machine-learned potential, ±1.9 kJ/mol)**

COC(=O)CNCO:

bond: radicals formed | bond dissociation enthalpy (kJ/mol)
- C-N: [CH2]C(=O)OC + [NH]CO | 331
- C-H: COC(=O)[CH]NCO + hydrogen atom, [H] | 337
- C-N: COC(=O)C[NH] + [CH2]O | 352
- C-C: CO[C]=O + [CH2]NCO | 356
- C-O: [CH2]NCC(=O)OC + hydroxyl radical, [OH] | 381
- C-H: COC(=O)CN[CH]O + hydrogen atom, [H] | 389
- N-H: COC(=O)C[N]CO + hydrogen atom, [H] | 412
- C-O: methoxy radical, C[O] + O=[C]CNCO | 413
- C-H: [CH2]OC(=O)CNCO + hydrogen atom, [H] | 413
- O-H: COC(=O)CNC[O] + hydrogen atom, [H] | 439

COC=CCCO:

- C-O: methyl radical, [CH3] + [O]C=CCCO | 252
- C-C: [CH2]C=COC + [CH2]O | 304
- C-H: COC=C[CH]CO + hydrogen atom, [H] | 362
- C-H: COC=CC[CH]O + hydrogen atom, [H] | 400
- C-O: [CH2]CC=COC + hydroxyl radical, [OH] | 400
- C-H: [CH2]OC=CCCO + hydrogen atom, [H] | 412
- C-O: methoxy radical, C[O] + [CH]=CCCO | 422
- C-C: [CH]=COC + [CH2]CO | 430
- O-H: COC=CCC[O] + hydrogen atom, [H] | 444
- C-H: COC=[C]CCO + hydrogen atom, [H] | 459
- C-H: CO[C]=CCCO + hydrogen atom, [H] | 459

OB(O)C1C=CCC=C1:

- C-H: OB(O)[C]1C=CCC=C1 + hydrogen atom, [H] | 300
- C-H: OB(O)C1C=C[CH]C=C1 + hydrogen atom, [H] | 314
- C-B: O[B]O + [CH]1C=CCC=C1 | 329
- C-H: OB(O)C1[C]=CCC=C1 + hydrogen atom, [H] | 457
- C-H: OB(O)C1C=[C]CC=C1 + hydrogen atom, [H] | 459
- B-O: hydroxyl radical, [OH] + O[B]C1C=CCC=C1 | 628

NS(=O)(=O)C1CCS1:

- C-S: N[S](=O)=O + [CH]1CCS1 | 291
- N-S: amino radical, [NH2] + O=[S](=O)C1CCS1 | 326
- C-H: NS(=O)(=O)[C]1CCS1 + hydrogen atom, [H] | 390
- C-H: NS(=O)(=O)C1C[CH]S1 + hydrogen atom, [H] | 399
- C-H: NS(=O)(=O)C1[CH]CS1 + hydrogen atom, [H] | 419
- N-H: [NH]S(=O)(=O)C1CCS1 + hydrogen atom, [H] | 448